## Bond lengths and angles, calculated (gas phase, atoms numbered as in the SMILES, hydrogens last)

### CCO[C@@]1(O[C@@H]2[C@H]3NCC[C@@H]3C[C@@H]2NN)CO1

bond: length (Å)
C1-C2: 1.512
C2-O3: 1.438
O3-C4: 1.369
C4-O5: 1.373
O5-C6: 1.433
C6-C7: 1.515
C7-N8: 1.448
N8-C9: 1.490
C9-C10: 1.554
C10-C11: 1.518
C11-C12: 1.516
C12-C13: 1.546
C13-N14: 1.445
N14-N15: 1.432
C4-C16: 1.451
C16-O17: 1.461
O17-C4: 1.393
C13-C6: 1.581
C11-C7: 1.513

angle: value (degrees)
C1-C2-O3: 110.6
C2-O3-C4: 113.4
O3-C4-O5: 114.8
O3-C4-C16: 118.7
O3-C4-O17: 117.0
O5-C4-C16: 121.0
O5-C4-O17: 112.3
C16-C4-O17: 61.8
C4-O5-C6: 113.8
O5-C6-C7: 114.4
O5-C6-C13: 108.1
C7-C6-C13: 103.3
C6-C7-N8: 123.2
C6-C7-C11: 103.4

### CCO[C@@]1(O[C@@H]2CCC[C@H]2SC)CCC[C@H]2C[C@H]21

bond: length (Å)
C1-C2: 1.510
C2-O3: 1.425
O3-C4: 1.412
C4-O5: 1.420
O5-C6: 1.432
C6-C7: 1.536
C7-C8: 1.545
C8-C9: 1.535
C9-C10: 1.527
C10-S11: 1.813
S11-C12: 1.801
C4-C13: 1.524
C13-C14: 1.522
C14-C15: 1.525
C15-C16: 1.510
C16-C17: 1.497
C17-C18: 1.505
C18-C4: 1.522
C10-C6: 1.533
C18-C16: 1.512

angle: value (degrees)
C1-C2-O3: 107.6
C2-O3-C4: 115.5
O3-C4-O5: 110.3
O3-C4-C13: 104.9
O3-C4-C18: 113.2
O5-C4-C13: 112.2
O5-C4-C18: 103.9
C13-C4-C18: 112.5
C4-O5-C6: 116.0
O5-C6-C7: 108.4
O5-C6-C10: 109.3
C7-C6-C10: 104.3
C6-C7-C8: 106.6
C7-C8-C9: 105.2

### CCOC1(OCC)CC[C@@H]2C[C@@H]2C1

bond: length (Å)
C1-C2: 1.510
C2-O3: 1.421
O3-C4: 1.411
C4-O5: 1.414
O5-C6: 1.420
C6-C7: 1.510
C4-C8: 1.521
C8-C9: 1.523
C9-C10: 1.510
C10-C11: 1.501
C11-C12: 1.507
C12-C13: 1.519
C13-C4: 1.525
C12-C10: 1.507

angle: value (degrees)
C1-C2-O3: 107.4
C2-O3-C4: 115.6
O3-C4-O5: 111.0
O3-C4-C8: 105.3
O3-C4-C13: 112.2
O5-C4-C8: 112.4
O5-C4-C13: 105.2
C8-C4-C13: 111.0
C4-O5-C6: 115.8
O5-C6-C7: 107.2
C4-C8-C9: 111.2
C8-C9-C10: 112.8
C9-C10-C11: 120.8
C9-C10-C12: 119.7

### CCOC1(Oc2ccc(C(C)C)[nH]2)CCCCC1

bond: length (Å)
C1-C2: 1.509
C2-O3: 1.425
O3-C4: 1.400
C4-O5: 1.436
O5-C6: 1.357
C6:C7: 1.370
C7:C8: 1.432
C8:C9: 1.371
C9-C10: 1.496
C10-C11: 1.530
C10-C12: 1.522
C9:N13: 1.381
C4-C14: 1.520
C14-C15: 1.524
C15-C16: 1.524
C16-C17: 1.524
C17-C18: 1.526
C18-C4: 1.523
N13:C6: 1.367

angle: value (degrees)
C1-C2-O3: 107.3
C2-O3-C4: 116.2
O3-C4-O5: 110.8
O3-C4-C14: 106.1
O3-C4-C18: 113.1
O5-C4-C14: 111.7
O5-C4-C18: 104.0
C14-C4-C18: 111.3
C4-O5-C6: 118.3
O5-C6-C7: 135.1
O5-C6-N13: 116.1
C7-C6-N13: 108.7
C6-C7-C8: 106.1
C7-C8-C9: 108.6

### CCO[C@@]1(Oc2ncsn2)C[C@H]1S

bond: length (Å)
C1-C2: 1.507
C2-O3: 1.431
O3-C4: 1.361
C4-O5: 1.413
O5-C6: 1.341
C6:N7: 1.366
N7:C8: 1.305
C8:S9: 1.704
S9:N10: 1.648
C4-C11: 1.486
C11-C12: 1.528
C12-S13: 1.774
C12-C4: 1.488
N10:C6: 1.311

angle: value (degrees)
C1-C2-O3: 107.3
C2-O3-C4: 113.5
O3-C4-O5: 114.0
O3-C4-C11: 121.6
O3-C4-C12: 119.2
O5-C4-C11: 114.2
O5-C4-C12: 116.4
C11-C4-C12: 61.8
C4-O5-C6: 115.6
O5-C6-N7: 115.8
O5-C6-N10: 123.5
N7-C6-N10: 120.7
C6-N7-C8: 107.2
N7-C8-S9: 112.8

### CCO[C@@]1(P(C)C)CC[C@H]1NCc1ccc2nsnc2c1

bond: length (Å)
C1-C2: 1.510
C2-O3: 1.423
O3-C4: 1.412
C4-P5: 1.865
P5-C6: 1.835
P5-C7: 1.835
C4-C8: 1.550
C8-C9: 1.544
C9-C10: 1.541
C10-N11: 1.455
N11-C12: 1.463
C12-C13: 1.511
C13:C14: 1.434
C14:C15: 1.365
C15:C16: 1.420
C16:N17: 1.343
N17:S18: 1.610
S18:N19: 1.610
N19:C20: 1.344
C20:C21: 1.420
C10-C4: 1.561
C21:C13: 1.368
C20:C16: 1.431

angle: value (degrees)
C1-C2-O3: 106.9
C2-O3-C4: 117.8
O3-C4-P5: 109.3
O3-C4-C8: 121.3
O3-C4-C10: 118.5
P5-C4-C8: 108.8
P5-C4-C10: 108.6
C8-C4-C10: 88.6
C4-P5-C6: 98.8
C4-P5-C7: 99.6
C6-P5-C7: 99.4
C4-C8-C9: 87.8
C8-C9-C10: 89.5
C9-C10-N11: 109.9